## Computed geometry and vibrations (isolated molecules, Å, at the energy minimum)

### ON[C@@H]1NCC[C@H]1C(F)F, C5H10F2N2O

20
ON[C@@H]1NCC[C@H]1C(F)F
H 0.470 1.876 -1.396
H -1.989 0.764 1.218
F -0.705 -2.324 -0.686
C -1.350 1.055 -0.826
C -1.646 0.162 0.380
O 2.853 1.064 -0.504
N 1.984 0.406 0.439
H 3.616 0.483 -0.524
C -0.282 -0.474 0.713
H 1.830 1.124 1.144
H -1.473 0.481 -1.753
H -2.405 -0.586 0.165
C -0.251 -1.968 0.550
H 0.743 -2.396 0.675
H 0.006 -0.270 1.745
N 0.039 1.445 -0.589
H 0.920 -0.424 -1.100
F -1.082 -2.557 1.452
C 0.718 0.210 -0.229
H -1.994 1.930 -0.875

Frequencies (harmonic, cm-1): 47, 82, 109, 176, 202, 231, 262, 321, 348, 456, 498, 560, 598, 649, 722, 822, 876, 915, 920, 973, 985, 1034, 1074, 1084, 1097, 1141, 1155, 1171, 1186, 1225, 1249, 1284, 1314, 1339, 1347, 1356, 1389, 1409, 1418, 1428, 1446, 1501, 1504, 1531, 2987, 3008, 3072, 3088, 3103, 3106, 3140, 3456, 3548, 3839
Zero-point energy: 104.0 kcal/mol
Entropy at 298.15 K (vibrations below 60 cm^-1 counted as 60): 408.3 J/(mol K)
Rotational constants (GHz): 1.914, 0.934, 0.749

### ON[C@@H]1NCCC[C@@H]1CC[C@H]1CCCSC1, C12H24N2OS

40
ON[C@@H]1NCCC[C@@H]1CC[C@H]1CCCSC1
H -3.514 -0.340 -4.181
H 3.135 0.836 -0.105
H 1.801 -1.204 0.086
H -4.444 1.154 -4.292
C 0.436 0.426 -0.155
C -2.440 1.408 -3.504
H 0.540 -0.957 4.212
C -1.407 0.671 -2.656
H -2.943 -1.460 -1.765
C 1.493 -0.321 0.658
C -0.824 -0.385 -0.421
C 0.958 -0.867 1.990
H 0.163 1.346 0.369
H -3.496 -0.718 -0.265
C -3.721 0.611 -3.685
H -2.131 1.287 -0.733
H -2.012 1.623 -4.487
H 0.901 0.722 -1.098
H -1.271 -0.662 0.536
N 1.986 -1.466 2.851
H 4.666 0.422 1.853
H 0.887 0.918 2.947
H 3.914 -1.245 3.580
H -1.138 -0.270 -3.152
H 2.214 -2.394 2.520
H 2.952 0.215 3.603
H -0.498 1.271 -2.608
C -3.152 -0.504 -1.277
C 2.740 0.538 0.868
H -0.560 -1.317 -0.935
C 3.794 -0.209 1.675
H 2.470 1.464 1.386
C 3.199 -0.664 2.999
C -1.887 0.348 -1.241
N 0.239 0.171 2.710
H 0.232 -1.657 1.796
O -0.190 -0.364 3.959
H 4.134 -1.083 1.112
H -2.681 2.366 -3.037
S -4.544 0.286 -2.111

Frequencies (harmonic, cm-1): 20, 32, 60, 87, 120, 133, 166, 172, 196, 214, 214, 244, 307, 323, 346, 355, 390, 404, 440, 446, 476, 535, 568, 581, 633, 646, 691, 746, 761, 777, 806, 815, 839, 861, 878, 894, 915, 942, 952, 952, 970, 997, 1044, 1048, 1057, 1065, 1069, 1075, 1097, 1104, 1124, 1129, 1144, 1152, 1170, 1190, 1220, 1221, 1248, 1255, 1270, 1293, 1301, 1306, 1318, 1324, 1337, 1343, 1355, 1368, 1377, 1381, 1387, 1393, 1397, 1402, 1412, 1421, 1453, 1464, 1470, 1479, 1480, 1484, 1489, 1493, 1495, 1498, 1501, 1510, 2992, 2997, 2998, 3013, 3015, 3019, 3026, 3026, 3027, 3030, 3033, 3060, 3069, 3074, 3075, 3079, 3080, 3085, 3095, 3096, 3105, 3444, 3546, 3599
Zero-point energy: 227.4 kcal/mol
Entropy at 298.15 K (vibrations below 60 cm^-1 counted as 60): 535.3 J/(mol K)
Rotational constants (GHz): 1.066, 0.180, 0.161

### ON[C@@H]1NCCC[C@H]1CC[C@@H]1CCCSC1, C12H24N2OS

40
ON[C@@H]1NCCC[C@H]1CC[C@@H]1CCCSC1
H -2.027 0.984 -1.223
H 3.790 1.791 0.414
H -2.544 -1.471 -0.554
H -3.231 0.410 0.972
C 4.361 0.442 -1.148
C -1.209 -0.110 0.434
H -0.256 -0.159 0.976
H -0.469 -0.524 -2.335
C -1.050 0.832 -0.758
H 5.343 0.225 -0.730
H 1.259 -0.805 -0.573
H -0.794 -2.615 1.671
C 1.335 0.007 -1.304
H 2.303 0.278 -3.215
H 2.071 2.020 -1.350
H 4.484 1.217 -1.907
H -1.837 3.294 0.951
H -0.735 1.810 -0.395
H 1.706 -1.359 -2.942
C 3.390 0.897 -0.070
H -2.772 -2.462 3.121
H -0.857 -1.932 -0.682
H -2.461 1.763 2.851
H -1.436 -0.525 3.060
H 0.031 1.130 -2.585
C -2.243 0.382 1.449
C 2.001 1.202 -0.623
N -2.347 -0.492 2.610
H 3.316 0.118 0.692
H 1.368 1.560 0.190
C -1.768 -2.456 1.199
C 2.186 -0.505 -2.461
C -1.601 -1.525 0.003
C -2.721 -1.850 2.221
C -0.063 0.351 -1.822
N -1.928 1.705 1.988
S 3.820 -1.081 -1.953
H -2.132 -3.433 0.876
O -2.555 2.690 1.147
H -3.730 -1.803 1.805

Frequencies (harmonic, cm-1): 32, 37, 46, 83, 123, 137, 160, 174, 201, 234, 260, 285, 304, 313, 349, 355, 358, 377, 404, 421, 449, 490, 509, 516, 571, 586, 690, 753, 774, 801, 822, 840, 848, 873, 883, 906, 922, 935, 946, 967, 970, 978, 1012, 1044, 1065, 1081, 1083, 1093, 1106, 1112, 1123, 1138, 1150, 1157, 1175, 1193, 1221, 1227, 1248, 1258, 1264, 1277, 1299, 1305, 1322, 1324, 1331, 1350, 1353, 1357, 1364, 1380, 1384, 1387, 1388, 1395, 1400, 1405, 1415, 1464, 1470, 1480, 1484, 1485, 1490, 1494, 1498, 1499, 1503, 1505, 2989, 3000, 3000, 3012, 3014, 3019, 3020, 3027, 3030, 3035, 3035, 3038, 3055, 3071, 3074, 3077, 3083, 3091, 3094, 3096, 3106, 3469, 3472, 3840
Zero-point energy: 227.3 kcal/mol
Entropy at 298.15 K (vibrations below 60 cm^-1 counted as 60): 535.7 J/(mol K)
Rotational constants (GHz): 0.774, 0.228, 0.205

### ON[C@@H]1NCN[C@@H]2CCCCS[C@H]12, C8H17N3OS

30
ON[C@@H]1NCN[C@@H]2CCCCS[C@H]12
C 0.688 2.146 -1.065
C 1.101 1.651 0.325
H 0.394 -3.509 -0.699
H -1.637 -3.501 0.921
H 0.909 3.212 -1.150
N -1.064 -2.917 0.322
C 1.407 -0.091 -2.091
C 0.182 -0.782 0.279
H -3.059 0.692 1.795
H -1.184 2.049 1.395
H -0.391 2.039 -1.159
H 0.858 1.694 -3.149
H 2.197 -0.410 -1.410
H 2.403 1.777 -2.325
S -0.129 -0.852 -1.512
H 1.618 -0.548 -3.058
H -0.458 -1.804 2.030
C 0.176 0.603 0.943
H 1.170 -1.225 0.432
H -1.714 0.085 2.782
H 0.553 0.414 1.965
C -0.846 -1.658 1.012
N -2.162 -1.058 1.131
H -2.540 -0.946 0.195
N -1.187 1.119 0.994
H 2.124 1.265 0.316
C 1.371 1.428 -2.224
C -2.069 0.243 1.753
O 0.180 -3.615 0.233
H 1.109 2.497 1.018

Frequencies (harmonic, cm-1): 80, 94, 132, 157, 204, 225, 229, 253, 271, 304, 347, 356, 411, 430, 462, 498, 510, 583, 597, 656, 700, 725, 781, 809, 844, 857, 889, 916, 938, 946, 969, 986, 1025, 1038, 1056, 1088, 1110, 1121, 1134, 1154, 1171, 1190, 1204, 1234, 1251, 1267, 1279, 1296, 1312, 1326, 1331, 1361, 1369, 1372, 1379, 1387, 1408, 1413, 1423, 1466, 1473, 1486, 1489, 1499, 1503, 1503, 1516, 2888, 2960, 2974, 3018, 3020, 3042, 3048, 3049, 3062, 3071, 3101, 3103, 3105, 3492, 3510, 3513, 3779
Zero-point energy: 166.6 kcal/mol
Entropy at 298.15 K (vibrations below 60 cm^-1 counted as 60): 449.4 J/(mol K)
Rotational constants (GHz): 1.005, 0.651, 0.459

### ON[C@@H]1NCN[C@H]2CCCCS[C@H]12, C8H17N3OS

30
ON[C@@H]1NCN[C@H]2CCCCS[C@H]12
H 2.952 -0.025 0.296
C -0.779 -0.467 -0.398
C 2.568 -0.984 0.649
H 1.481 -0.527 -1.912
H 1.435 -2.196 -2.411
H 3.304 -1.395 1.341
H -2.881 1.094 -0.150
H 3.319 -2.054 -1.016
H 2.093 -2.927 -0.115
H 0.229 2.202 1.565
H 0.933 0.779 -0.211
H -0.984 0.477 2.763
O -1.801 2.208 2.944
H -1.881 -0.032 -2.057
N -1.469 1.085 2.112
H -0.786 -1.962 -1.901
H -1.593 -0.819 0.251
C 2.354 -1.944 -0.513
H -0.191 -2.522 -0.357
S 1.110 -0.639 1.665
C 1.301 -1.542 -1.548
H -0.606 2.876 -0.414
C -0.144 -1.688 -1.059
H -2.512 2.624 2.449
C 0.187 0.348 0.458
C -0.518 1.545 1.110
H -2.502 2.165 -1.515
N -1.261 2.332 0.132
N -1.288 0.469 -1.406
C -2.071 1.519 -0.752

Frequencies (harmonic, cm-1): 70, 76, 103, 161, 187, 197, 212, 237, 278, 319, 324, 342, 366, 402, 410, 471, 516, 574, 607, 681, 707, 768, 792, 814, 824, 847, 879, 908, 920, 935, 983, 1000, 1012, 1030, 1061, 1071, 1100, 1121, 1131, 1138, 1167, 1185, 1197, 1218, 1233, 1270, 1278, 1295, 1305, 1334, 1338, 1349, 1362, 1373, 1382, 1394, 1400, 1414, 1428, 1462, 1466, 1482, 1494, 1500, 1504, 1509, 1539, 2967, 3006, 3020, 3026, 3032, 3036, 3039, 3058, 3068, 3077, 3081, 3101, 3106, 3500, 3500, 3534, 3825
Zero-point energy: 166.4 kcal/mol
Entropy at 298.15 K (vibrations below 60 cm^-1 counted as 60): 459.7 J/(mol K)
Rotational constants (GHz): 1.125, 0.557, 0.417

### ON[C@@H]1NCNc2[nH]nnc21, C4H8N6O

19
ON[C@@H]1NCNc2[nH]nnc21
H -1.935 0.405 -0.744
C -1.253 0.035 0.025
N 1.991 1.547 0.036
N 0.081 2.105 0.826
C -0.058 0.919 0.172
H -2.771 -0.696 1.104
H -1.040 0.159 2.834
H 2.123 -0.533 -1.742
C 0.198 -1.286 -1.419
H -0.403 -1.748 0.452
H -0.230 -0.761 -2.279
N 1.316 2.494 0.748
N -2.037 -0.008 1.239
C 1.163 0.554 -0.335
N -0.793 -1.309 -0.376
H 0.442 -2.304 -1.711
N 1.459 -0.630 -0.988
O -1.230 -0.596 2.272
H 2.978 1.653 -0.111

Frequencies (harmonic, cm-1): 71, 100, 184, 246, 287, 326, 345, 371, 443, 471, 503, 533, 605, 666, 694, 707, 797, 835, 841, 892, 971, 994, 1012, 1019, 1062, 1107, 1138, 1180, 1228, 1251, 1278, 1315, 1341, 1349, 1359, 1381, 1410, 1458, 1497, 1514, 1515, 1572, 1664, 3017, 3042, 3119, 3495, 3499, 3554, 3672, 3820
Zero-point energy: 95.4 kcal/mol
Entropy at 298.15 K (vibrations below 60 cm^-1 counted as 60): 390.2 J/(mol K)
Rotational constants (GHz): 1.609, 1.205, 0.787